A relaxed molecule: calculated positions (Å); atoms in the order of the SMILES, hydrogens last

## C=C/C=C(\CCO)C(=O)C(F)(F)F

22
C=C/C=C(\CCO)C(=O)C(F)(F)F
C 0.967 2.266 2.142
C 0.995 1.486 1.053
C 0.190 0.284 0.965
C 0.160 -0.571 -0.084
C 0.957 -0.399 -1.344
C 0.169 0.344 -2.421
O -0.119 1.681 -2.050
C -0.733 -1.746 -0.084
O -0.836 -2.493 -1.030
C -1.599 -2.062 1.163
F -2.291 -3.171 0.985
F -2.465 -1.069 1.410
F -0.840 -2.220 2.254
H 0.344 2.020 2.992
H 1.565 3.164 2.203
H 1.609 1.762 0.208
H -0.428 0.086 1.832
H 1.224 -1.382 -1.731
H 1.877 0.148 -1.141
H -0.745 -0.205 -2.658
H 0.767 0.410 -3.326
H -0.762 1.666 -1.338

Angles: C1–C2–C3 121°, C2–C3–C4 126°, C3–C4–C5 125°, C3–C4–C8 121°, C5–C4–C8 114°, C4–C5–C6 112°, C5–C6–O7 112°, C4–C8–O9 123°, C4–C8–C10 120°, O9–C8–C10 117°, C8–C10–F11 111°, C8–C10–F12 111°, C8–C10–F13 111°, F11–C10–F12 108°, F11–C10–F13 108°, F12–C10–F13 108°

C3=C4 E: C2 and C8 on opposite sides